# Bond lengths and angles (calculated, isolated molecules, atoms numbered as in the SMILES, hydrogens last)

## CC(C)[C@H]1C=C[C@H]([Si](C)(C)C)C=C1

bond     length (Å)
C1-C2    1.524
C2-C3    1.523
C2-C4    1.544
C4-C5    1.504
C5=C6    1.335
C6-C7    1.496
C7-Si8   1.901
Si8-C9   1.869
Si8-C10  1.869
Si8-C11  1.865
C7-C12   1.496
C12=C13  1.335
C13-C4   1.505

angle       value (degrees)
C1-C2-C3    111.0
C1-C2-C4    111.8
C3-C2-C4    111.9
C2-C4-C5    110.8
C2-C4-C13   112.7
C5-C4-C13   110.7
C4-C5-C6    124.1
C5-C6-C7    123.1
C6-C7-Si8   109.9
C6-C7-C12   111.4
Si8-C7-C12  109.5
C7-Si8-C9   109.1
C7-Si8-C10  108.8
C7-Si8-C11  108.6

## CC(C)[C@H]1C=C[C@@H](c2ccc(Cl)cc2)C=C1

bond      length (Å)
C1-C2     1.524
C2-C3     1.523
C2-C4     1.546
C4-C5     1.499
C5=C6     1.333
C6-C7     1.503
C7-C8     1.517
C8:C9     1.396
C9:C10    1.388
C10:C11   1.390
C11-Cl12  1.733
C11:C13   1.386
C13:C14   1.392
C7-C15    1.503
C15=C16   1.333
C16-C4    1.500
C14:C8    1.391

angle      value (degrees)
C1-C2-C3   110.8
C1-C2-C4   111.7
C3-C2-C4   112.1
C2-C4-C5   111.0
C2-C4-C16  113.0
C5-C4-C16  111.4
C4-C5-C6   124.6
C5-C6-C7   123.9
C6-C7-C8   110.8
C6-C7-C15  111.6
C8-C7-C15  111.1
C7-C8-C9   120.2
C7-C8-C14  121.2
C9-C8-C14  118.7

## CC(C)[C@H]1C=C[C@@H](c2ccco2)C=C1

bond     length (Å)
C1-C2    1.524
C2-C3    1.523
C2-C4    1.549
C4-C5    1.499
C5=C6    1.332
C6-C7    1.506
C7-C8    1.496
C8:C9    1.357
C9:C10   1.434
C10:C11  1.353
C11:O12  1.362
C7-C13   1.500
C13=C14  1.333
C14-C4   1.499
O12:C8   1.364

angle      value (degrees)
C1-C2-C3   110.8
C1-C2-C4   111.6
C3-C2-C4   112.1
C2-C4-C5   110.6
C2-C4-C14  112.6
C5-C4-C14  111.6
C4-C5-C6   124.5
C5-C6-C7   123.4
C6-C7-C8   110.6
C6-C7-C13  112.1
C8-C7-C13  110.5
C7-C8-C9   133.6
C7-C8-O12  116.2
C9-C8-O12  110.1

## CC(C)[C@H]1C=C[C@H](c2ccco2)C=C1

bond     length (Å)
C1-C2    1.524
C2-C3    1.523
C2-C4    1.548
C4-C5    1.500
C5=C6    1.333
C6-C7    1.506
C7-C8    1.496
C8:C9    1.357
C9:C10   1.434
C10:C11  1.353
C11:O12  1.362
C7-C13   1.500
C13=C14  1.332
C14-C4   1.499
O12:C8   1.364

angle      value (degrees)
C1-C2-C3   110.9
C1-C2-C4   111.6
C3-C2-C4   112.0
C2-C4-C5   112.6
C2-C4-C14  110.6
C5-C4-C14  111.6
C4-C5-C6   124.2
C5-C6-C7   123.8
C6-C7-C8   110.4
C6-C7-C13  112.1
C8-C7-C13  110.7
C7-C8-C9   133.6
C7-C8-O12  116.2
C9-C8-O12  110.1

## CC(C)[C@H]1C=C[C@@H](c2cccs2)C=C1

bond     length (Å)
C1-C2    1.523
C2-C3    1.524
C2-C4    1.547
C4-C5    1.499
C5=C6    1.332
C6-C7    1.504
C7-C8    1.507
C8:C9    1.367
C9:C10   1.423
C10:C11  1.364
C11:S12  1.713
C7-C13   1.504
C13=C14  1.333
C14-C4   1.499
S12:C8   1.723

angle      value (degrees)
C1-C2-C3   110.9
C1-C2-C4   112.1
C3-C2-C4   111.7
C2-C4-C5   110.8
C2-C4-C14  112.7
C5-C4-C14  111.6
C4-C5-C6   124.6
C5-C6-C7   123.7
C6-C7-C8   111.4
C6-C7-C13  111.8
C8-C7-C13  111.5
C7-C8-C9   127.9
C7-C8-S12  121.3
C9-C8-S12  110.8

## CC(C)C1C=CCC=C1

bond   length (Å)
C1-C2  1.524
C2-C3  1.523
C2-C4  1.548
C4-C5  1.501
C5=C6  1.333
C6-C7  1.497
C7-C8  1.497
C8=C9  1.333
C9-C4  1.500

angle     value (degrees)
C1-C2-C3  110.8
C1-C2-C4  111.6
C3-C2-C4  112.0
C2-C4-C5  112.6
C2-C4-C9  110.7
C5-C4-C9  111.6
C4-C5-C6  124.1
C5-C6-C7  123.7
C6-C7-C8  112.6
C7-C8-C9  123.3
C8-C9-C4  124.5